Computed reaction enthalpies from bond strengths (gas phase, 298.15 K, bond dissociation enthalpies in kcal/mol, from a machine-learned potential, ±0.7 kcal/mol):

CC(C)(C)c1ccc2ccc(C#N)cc2n1 + hydrogen peroxide (OO) -> CC(C)(C)c1ccc2ccc(O)cc2n1 + N#CO: ΔH -46.3 kcal/mol
  broken: C-C in CC(C)(C)c1ccc2ccc(C#N)cc2n1 133.4, O-O in hydrogen peroxide (OO) 50.1
  formed: C-O in CC(C)(C)c1ccc2ccc(O)cc2n1 112.2, C-O in N#CO 117.6

CC(C)(C)c1ccc2ccc(C(=O)O)nc2c1 + hydrogen peroxide (OO) -> tert-butanol (CC(C)(C)O) + O=C(O)c1ccc2ccc(O)cc2n1: ΔH -58.8 kcal/mol
  broken: C-C in CC(C)(C)c1ccc2ccc(C(=O)O)nc2c1 99.9, O-O in hydrogen peroxide (OO) 50.1
  formed: C-O in tert-butanol (CC(C)(C)O) 96.1, C-O in O=C(O)c1ccc2ccc(O)cc2n1 112.7

CC(C)(C)c1ccc2ccc(C=O)cc2n1 + chloromethane (CCl) -> ethane (CC) + CC(C)(Cl)c1ccc2ccc(C=O)cc2n1: ΔH -3.2 kcal/mol
  broken: C-C in CC(C)(C)c1ccc2ccc(C=O)cc2n1 75.2, C-Cl in chloromethane (CCl) 83.6
  formed: C-C in ethane (CC) 90.0, C-Cl in CC(C)(Cl)c1ccc2ccc(C=O)cc2n1 72.0